Deprotonation enthalpies (calculated, gas phase, 298.15 K, ±0.5 kcal/mol)

CS(=O)(=O)CNCN

ion formed	atom	deprotonation enthalpy (kcal/mol)
[CH2-]S(=O)(=O)CNCN	C	360.7
CS(=O)(=O)[CH-]NCN	C	367.1
CS(=O)(=O)CNC[NH-]	N	374.8

C#CCCOCN(C)C

ion formed	atom	deprotonation enthalpy (kcal/mol)
[C-]#CCCOCN(C)C	C	378.2

C#CC1CCCC1CC

ion formed	atom	deprotonation enthalpy (kcal/mol)
[C-]#CC1CCCC1CC	C	378.1

C#CC(=O)OC (methoxycarbonylacetylene)

ion formed	atom	deprotonation enthalpy (kcal/mol)
[C-]#CC(=O)OC	C	360.6